Computed bond dissociation enthalpies (isolated molecules, 298.15 K, some bonds left out, ±0.5 kcal/mol)

**C=COC(S)C=C**

| bond | radicals formed | bond dissociation enthalpy (kcal/mol) |
| --- | --- | --- |
| C-O | C=C[O] + C=C[CH]S | 47.6 |
| C-S | C=C[CH]OC=C + sulfanyl radical, [SH] | 58.1 |
| C-H | C=CO[C](S)C=C + hydrogen atom, [H] | 82.2 |
| S-H | C=COC([S])C=C + hydrogen atom, [H] | 87.0 |
| C-C | C=CO[CH]S + vinyl radical, [CH]=C | 95.7 |
| C-O | vinyl radical, [CH]=C + C=CC([O])S | 97.3 |
| C-H | C=[C]OC(S)C=C + hydrogen atom, [H] | 109.6 |
| C-H | C=[C]C(S)OC=C + hydrogen atom, [H] | 110.3 |
| C-H | [CH]=COC(S)C=C + hydrogen atom, [H] | 112.3 |
| C-H | [CH]=CC(S)OC=C + hydrogen atom, [H] | 112.5 |

**COCOCOCCl**

| bond | radicals formed | bond dissociation enthalpy (kcal/mol) |
| --- | --- | --- |
| C-O | methyl radical, [CH3] + [O]COCOCCl | 83.3 |
| C-Cl | [CH2]OCOCOC + chlorine atom, [Cl] | 83.7 |
| C-O | COCOC[O] + [CH2]Cl | 85.0 |
| C-O | [CH2]OC + [O]COCCl | 87.6 |
| C-O | [CH2]OCOC + [O]CCl | 88.8 |
| C-O | COC[O] + [CH2]OCCl | 89.2 |
| C-O | methoxy radical, C[O] + [CH2]OCOCCl | 89.5 |
| C-H | [CH2]OCOCOCCl + hydrogen atom, [H] | 97.6 |
| C-H | COCOCO[CH]Cl + hydrogen atom, [H] | 98.2 |
| C-H | CO[CH]OCOCCl + hydrogen atom, [H] | 98.2 |
| C-H | COCO[CH]OCCl + hydrogen atom, [H] | 100.3 |

**NNC1CCCCCC1**

| bond | radicals formed | bond dissociation enthalpy (kcal/mol) |
| --- | --- | --- |
| N-N | amino radical, [NH2] + [NH]C1CCCCCC1 | 64.5 |
| C-N | [NH]N + [CH]1CCCCCC1 | 64.9 |
| N-H | N[N]C1CCCCCC1 + hydrogen atom, [H] | 80.0 |
| N-H | [NH]NC1CCCCCC1 + hydrogen atom, [H] | 81.3 |
| C-H | NN[C]1CCCCCC1 + hydrogen atom, [H] | 90.0 |
| C-H | NNC1C[CH]CCCC1 + hydrogen atom, [H] | 96.1 |
| C-H | NNC1CC[CH]CCC1 + hydrogen atom, [H] | 96.4 |
| C-H | NNC1[CH]CCCCC1 + hydrogen atom, [H] | 96.5 |

**Nc1cc(O)ccn1**

| bond | radicals formed | bond dissociation enthalpy (kcal/mol) |
| --- | --- | --- |
| O-H | Nc1cc([O])ccn1 + hydrogen atom, [H] | 94.5 |
| N-H | [NH]c1cc(O)ccn1 + hydrogen atom, [H] | 95.5 |
| C-N | amino radical, [NH2] + Oc1c[c]ncc1 | 105.3 |
| C-H | Nc1cc(O)c[c]n1 + hydrogen atom, [H] | 107.5 |
| C-O | Nc1c[c]ccn1 + hydroxyl radical, [OH] | 112.7 |
| C-H | Nc1[c]c(O)ccn1 + hydrogen atom, [H] | 113.9 |
| C-H | Nc1cc(O)[c]cn1 + hydrogen atom, [H] | 115.2 |

**NCC1CCN(F)C1**

| bond | radicals formed | bond dissociation enthalpy (kcal/mol) |
| --- | --- | --- |
| F-N | NCC1CC[N]C1 + fluorine atom, [F] | 69.7 |
| C-C | [CH2]N + FN1C[CH]CC1 | 80.4 |
| C-N | amino radical, [NH2] + [CH2]C1CCN(F)C1 | 86.0 |
| C-H | N[CH]C1CCN(F)C1 + hydrogen atom, [H] | 92.2 |
| C-H | NC[C]1CCN(F)C1 + hydrogen atom, [H] | 97.0 |
| C-H | NCC1[CH]CN(F)C1 + hydrogen atom, [H] | 98.0 |
| N-H | [NH]CC1CCN(F)C1 + hydrogen atom, [H] | 99.0 |

**O=C(O)CCC(O)F**

| bond | radicals formed | bond dissociation enthalpy (kcal/mol) |
| --- | --- | --- |
| C-C | [CH2]C(=O)O + [CH2]C(O)F | 89.8 |
| C-C | [CH2]CC(=O)O + O[CH]F | 94.0 |
| C-C | O=[C]O + [CH2]CC(O)F | 94.6 |
| C-H | O=C(O)[CH]CC(O)F + hydrogen atom, [H] | 94.7 |
| C-H | O=C(O)CC[C](O)F + hydrogen atom, [H] | 98.5 |
| C-H | O=C(O)C[CH]C(O)F + hydrogen atom, [H] | 100.3 |
| C-O | O=C(O)CC[CH]F + hydroxyl radical, [OH] | 106.0 |
| O-H | [O]C(F)CCC(=O)O + hydrogen atom, [H] | 106.5 |
| C-O | O=[C]CCC(O)F + hydroxyl radical, [OH] | 111.1 |
| O-H | [O]C(=O)CCC(O)F + hydrogen atom, [H] | 111.5 |
| C-F | O=C(O)CC[CH]O + fluorine atom, [F] | 117.3 |

**CCCCCCCO**

| bond | radicals formed | bond dissociation enthalpy (kcal/mol) |
| --- | --- | --- |
| C-C | [CH2]CCCCC + [CH2]O | 86.0 |
| C-C | ethyl radical, [CH2]C + [CH2]CCCCO | 88.3 |
| C-C | [CH2]CCC + [CH2]CCO | 88.7 |
| C-C | [CH2]CC + [CH2]CCCO | 88.8 |
| C-C | [CH2]CCCC + [CH2]CO | 88.9 |
| C-C | methyl radical, [CH3] + [CH2]CCCCCO | 89.3 |
| C-O | [CH2]CCCCCC + hydroxyl radical, [OH] | 94.0 |
| C-H | CCCCCC[CH]O + hydrogen atom, [H] | 95.6 |
| C-H | C[CH]CCCCCO + hydrogen atom, [H] | 98.5 |
| C-H | CCC[CH]CCCO + hydrogen atom, [H] | 98.8 |
| C-H | CC[CH]CCCCO + hydrogen atom, [H] | 98.8 |
| C-H | CCCC[CH]CCO + hydrogen atom, [H] | 98.8 |
| C-H | CCCCC[CH]CO + hydrogen atom, [H] | 99.9 |
| C-H | [CH2]CCCCCCO + hydrogen atom, [H] | 101.5 |
| O-H | CCCCCCC[O] + hydrogen atom, [H] | 105.1 |

**CC(=O)[N+](=O)[O-]**

| bond | radicals formed | bond dissociation enthalpy (kcal/mol) |
| --- | --- | --- |
| C-N | acetyl radical, C[C]=O + O=[N+][O-] | 51.3 |
| C-H | [CH2]C(=O)[N+](=O)[O-] + hydrogen atom, [H] | 96.7 |